Bond lengths and angles, computed (isolated molecules, atoms numbered as in the SMILES, hydrogens last):

C#C[C@@H]1CC[C@@H]2CNCC[C@@]21SC

bond: length (Å)
C1#C2: 1.207
C2-C3: 1.459
C3-C4: 1.545
C4-C5: 1.542
C5-C6: 1.537
C6-C7: 1.522
C7-N8: 1.458
N8-C9: 1.459
C9-C10: 1.519
C10-C11: 1.530
C11-S12: 1.821
S12-C13: 1.803
C11-C3: 1.546
C11-C6: 1.543

angle: value (degrees)
C1-C2-C3: 178.1
C2-C3-C4: 113.0
C2-C3-C11: 115.4
C4-C3-C11: 104.1
C3-C4-C5: 105.4
C4-C5-C6: 106.5
C5-C6-C7: 114.3
C5-C6-C11: 104.5
C7-C6-C11: 112.9
C6-C7-N8: 109.9
C7-N8-C9: 110.9
N8-C9-C10: 108.6
C9-C10-C11: 112.1
C10-C11-S12: 113.1

C#C[C@@H]1CC[C@H]2CNCC[C@@]21SC

bond: length (Å)
C1#C2: 1.207
C2-C3: 1.464
C3-C4: 1.560
C4-C5: 1.549
C5-C6: 1.523
C6-C7: 1.514
C7-N8: 1.464
N8-C9: 1.463
C9-C10: 1.526
C10-C11: 1.522
C11-S12: 1.839
S12-C13: 1.800
C11-C3: 1.550
C11-C6: 1.534

angle: value (degrees)
C1-C2-C3: 179.3
C2-C3-C4: 111.6
C2-C3-C11: 112.1
C4-C3-C11: 103.4
C3-C4-C5: 106.7
C4-C5-C6: 104.0
C5-C6-C7: 120.1
C5-C6-C11: 104.1
C7-C6-C11: 112.3
C6-C7-N8: 107.3
C7-N8-C9: 113.1
N8-C9-C10: 110.3
C9-C10-C11: 110.1
C10-C11-S12: 111.8

C#C[C@@H]1CC[C@H]2CNCC[C@]21SC

bond: length (Å)
C1#C2: 1.206
C2-C3: 1.463
C3-C4: 1.549
C4-C5: 1.544
C5-C6: 1.539
C6-C7: 1.522
C7-N8: 1.458
N8-C9: 1.459
C9-C10: 1.520
C10-C11: 1.536
C11-S12: 1.818
S12-C13: 1.800
C11-C3: 1.549
C11-C6: 1.542

angle: value (degrees)
C1-C2-C3: 177.7
C2-C3-C4: 110.3
C2-C3-C11: 113.1
C4-C3-C11: 103.0
C3-C4-C5: 105.7
C4-C5-C6: 106.6
C5-C6-C7: 114.1
C5-C6-C11: 104.3
C7-C6-C11: 112.8
C6-C7-N8: 109.9
C7-N8-C9: 110.8
N8-C9-C10: 108.8
C9-C10-C11: 112.1
C10-C11-S12: 111.0